**Vibrations of CSC(C)(C)CCN, C6H15NS, computed (isolated molecules, harmonic)**

Frequencies (harmonic, cm-1): 52, 105, 167, 195, 208, 227, 246, 275, 288, 320, 338, 345, 409, 427, 517, 582, 741, 801, 851, 902, 932, 957, 978, 986, 990, 1014, 1055, 1133, 1148, 1176, 1220, 1255, 1285, 1354, 1360, 1386, 1400, 1419, 1436, 1469, 1483, 1489, 1493, 1502, 1502, 1512, 1524, 1652, 2996, 3013, 3028, 3034, 3047, 3070, 3073, 3101, 3110, 3122, 3124, 3140, 3145, 3493, 3583
Zero-point energy: 545.4 kJ/mol
Entropy at 298.15 K (vibrations below 60 cm^-1 counted as 60): 415.9 J/(mol K)
Rotational constants (GHz): 1.837, 1.514, 1.125